Calculated conformers (gas phase, atoms numbered as in the SMILES, hydrogens last, from a machine-learned potential, ±0.4 kJ/mol)

CS[C@@H]1C[C@@]2(SC)CCCC[C@H]2N1/C=C/C(F)(F)F

conformer  shape                                                                                                                                       ΔE (kJ/mol)
1          C1-S2-C3-C4 63°; C4-C5-S6-C7 -169°; C12-N13-C14-C15 -10°; C14-C15-C16-F17 -3°; C4 on C5 axial; S6 on C5 equatorial; N13 on C12 equatorial   0.0
2          C1-S2-C3-C4 63°; C4-C5-S6-C7 70°; C12-N13-C14-C15 -13°; C14-C15-C16-F17 115°; C4 on C5 axial; S6 on C5 equatorial; N13 on C12 equatorial    0.5
3          C1-S2-C3-C4 -95°; C4-C5-S6-C7 54°; C12-N13-C14-C15 -1°; C14-C15-C16-F17 -2°; C4 on C5 axial; S6 on C5 equatorial; N13 on C12 equatorial     2.7
4          C1-S2-C3-C4 83°; C4-C5-S6-C7 71°; C12-N13-C14-C15 152°; C14-C15-C16-F17 4°; C4 on C5 axial; S6 on C5 equatorial; N13 on C12 equatorial      4.6
5          C1-S2-C3-C4 -99°; C4-C5-S6-C7 -165°; C12-N13-C14-C15 -2°; C14-C15-C16-F17 118°; C4 on C5 axial; S6 on C5 equatorial; N13 on C12 equatorial  5.2

CS[C@@H]1C[C@@H]2[C@](C#N)(CN(C(N)=O)S1)SC[C@]2(C(=O)O)S(N)(=O)=O

conformer  shape                                                                                                                                       ΔE (kJ/mol)
1          C1-S2-C3-C4 -76°; C9-N10-C11-N12 179°; N10-C11-N12-H34 171°; C16-C17-C18-O19 125°; C17-C18-O20-H38 -179°; hydrogen bond N22-H···O13 1.96 Å  0.0
2          C1-S2-C3-C4 -63°; C9-N10-C11-N12 -176°; N10-C11-N12-H34 166°; C16-C17-C18-O19 119°; C17-C18-O20-H38 -179°                                   7.6
3          C1-S2-C3-C4 -167°; C9-N10-C11-N12 173°; N10-C11-N12-H34 20°; C16-C17-C18-O19 123°; C17-C18-O20-H38 -179°                                    13.4
4          C1-S2-C3-C4 -75°; C9-N10-C11-N12 172°; N10-C11-N12-H34 165°; C16-C17-C18-O19 122°; C17-C18-O20-H38 179°                                     14.8
5          C1-S2-C3-C4 -80°; C9-N10-C11-N12 171°; N10-C11-N12-H34 166°; C16-C17-C18-O19 -46°; C17-C18-O20-H38 180°                                     15.1

CS[C@@H]1C[C@@H]2[C@@H](CCO1)[C@@H](CO)[C@@H](B(O)O)C[C@H]2/C=N/OCO

conformer  shape                                                                                                                                                                                                                                                 ΔE (kJ/mol)
1          C1-S2-C3-C4 75°; C6-C10-C11-O12 -137°; C10-C11-O12-H39 -176°; C10-C13-B14-O15 4°; C13-B14-O15-H41 5°; C4 on C5 equatorial; C7 on C6 equatorial; C11 on C10 axial; B14 on C13 equatorial; C19 on C18 equatorial; hydrogen bond O15-H···O12 1.81 Å      0.0
2          C1-S2-C3-C4 -162°; C6-C10-C11-O12 170°; C10-C11-O12-H39 177°; C10-C13-B14-O15 -56°; C13-B14-O15-H41 -179°; C4 on C5 equatorial; C7 on C6 equatorial; C11 on C10 axial; B14 on C13 equatorial; C19 on C18 equatorial                                   9.7
3          C1-S2-C3-C4 69°; C6-C10-C11-O12 171°; C10-C11-O12-H39 58°; C10-C13-B14-O15 140°; C13-B14-O15-H41 -8°; C4 on C5 equatorial; C7 on C6 equatorial; C11 on C10 axial; B14 on C13 equatorial; C19 on C18 equatorial                                        25.2
4          C1-S2-C3-C4 65°; C6-C10-C11-O12 -153°; C10-C11-O12-H39 67°; C10-C13-B14-O15 -164°; C13-B14-O15-H41 -178°; C4 on C5 equatorial; C7 on C6 equatorial; C11 on C10 axial; B14 on C13 equatorial; C19 on C18 equatorial; hydrogen bond O16-H···O12 1.75 Å  29.0
5          C1-S2-C3-C4 -164°; C6-C10-C11-O12 178°; C10-C11-O12-H39 -172°; C10-C13-B14-O15 131°; C13-B14-O15-H41 -8°; C4 on C5 equatorial; C7 on C6 equatorial; C11 on C10 axial; B14 on C13 equatorial; C19 on C18 equatorial                                    45.1

CS[C@@H]1C[C@@H]2[C@@H](CCO1)[C@H](CO)[C@@H](B(O)O)C[C@H]2/C=N\OCO

conformer  shape                                                                                                                                                                                                                     ΔE (kJ/mol)
1          C1-S2-C3-C4 -178°; C6-C10-C11-O12 -175°; C10-C11-O12-H39 -61°; C10-C13-B14-O15 48°; C13-B14-O15-H41 173°; C4 on C5 equatorial; C7 on C6 equatorial; C11 on C10 equatorial; B14 on C13 equatorial; C19 on C18 equatorial   0.0
2          C1-S2-C3-C4 -177°; C6-C10-C11-O12 -169°; C10-C11-O12-H39 179°; C10-C13-B14-O15 -133°; C13-B14-O15-H41 11°; C4 on C5 equatorial; C7 on C6 equatorial; C11 on C10 equatorial; B14 on C13 equatorial; C19 on C18 equatorial  8.1
3          C1-S2-C3-C4 -173°; C6-C10-C11-O12 -62°; C10-C11-O12-H39 -73°; C10-C13-B14-O15 34°; C13-B14-O15-H41 176°; C4 on C5 equatorial; C7 on C6 equatorial; C11 on C10 equatorial; B14 on C13 equatorial; C19 on C18 equatorial    8.1
4          C1-S2-C3-C4 -64°; C6-C10-C11-O12 -171°; C10-C11-O12-H39 -60°; C10-C13-B14-O15 49°; C13-B14-O15-H41 171°; C4 on C5 equatorial; C7 on C6 equatorial; C11 on C10 equatorial; B14 on C13 equatorial; C19 on C18 equatorial    17.1
5          C1-S2-C3-C4 -173°; C6-C10-C11-O12 60°; C10-C11-O12-H39 175°; C10-C13-B14-O15 40°; C13-B14-O15-H41 -2°                                                                                                                     22.3